# Conformers (calculated, isolated molecules, atoms numbered as in the SMILES, hydrogens last, ±0.1 kcal/mol)

## C[C@@H]1CC[C@@H]1CCO

conformer  shape                                                    energy above the lowest (kcal/mol)
1          C4-C5-C6-C7 -179°; C5-C6-C7-O8 -65°; C6-C7-O8-H22 177°   0.00
2          C4-C5-C6-C7 172°; C5-C6-C7-O8 62°; C6-C7-O8-H22 -179°    0.13
3          C4-C5-C6-C7 69°; C5-C6-C7-O8 -177°; C6-C7-O8-H22 -59°    0.18
4          C4-C5-C6-C7 69°; C5-C6-C7-O8 -179°; C6-C7-O8-H22 -180°   0.18
5          C4-C5-C6-C7 -179°; C5-C6-C7-O8 -178°; C6-C7-O8-H22 -59°  0.19

## C[C@@H]1CC[C@H]1CCO

conformer  shape                                                   energy above the lowest (kcal/mol)
1          C4-C5-C6-C7 166°; C5-C6-C7-O8 61°; C6-C7-O8-H22 -66°    0.00
2          C4-C5-C6-C7 -70°; C5-C6-C7-O8 -62°; C6-C7-O8-H22 -64°   0.15
3          C4-C5-C6-C7 169°; C5-C6-C7-O8 58°; C6-C7-O8-H22 64°     0.21
4          C4-C5-C6-C7 -69°; C5-C6-C7-O8 179°; C6-C7-O8-H22 -179°  0.25
5          C4-C5-C6-C7 -69°; C5-C6-C7-O8 -178°; C6-C7-O8-H22 -60°  0.32

## NC(=O)[C@@H]1N[C@@H](Br)CC[C@@H](Br)[C@@H]1F

conformer  shape                                                                energy above the lowest (kcal/mol)
1          H14-N1-C2-O3 -7°; N1-C2-C4-N5 -176°; hydrogen bond N5-H···O3 2.09 Å  0.00
2          H14-N1-C2-O3 -154°; N1-C2-C4-N5 33°                                  2.65
3          H14-N1-C2-O3 13°; N1-C2-C4-N5 -178°; hydrogen bond N5-H···O3 2.07 Å  5.08
4          H14-N1-C2-O3 4°; N1-C2-C4-N5 -22°                                    7.23
5          H14-N1-C2-O3 -162°; N1-C2-C4-N5 123°                                 7.23